Calculated tautomeric equilibria (gas phase, 298.15 K, ±1.7 kJ/mol)

tautomer A: tautomer B; ΔH (A to B) (kJ/mol); ΔG (A to B) (kJ/mol); B at equilibrium (%)
- CC(=O)CC(=O)NCBr: C=C(O)CC(O)=NCBr; 103; 107; <1
- CC(=O)CC(=O)NCBr: C=C(O)C=C(O)NCBr; 113; 116; <1
- CC(=O)CC(=O)NCBr: C=C(O)CC(=O)NCBr; 50; 52; <1
- CC(=O)CC(=O)NCBr: CC(O)=CC(=O)NCBr; 2; 6; 8
- CC(C)(C)C1CCC(N)C([N+](=O)[O-])C1: CC(C)(C)C1CCC(N)C(=[N+]([O-])O)C1; 59; 58; <1
- CC(C)(C)c1nc[nH]n1: CC(C)(C)c1ncn[nH]1; -3; -3; 78
- CC(C)(C)c1nc[nH]n1: CC(C)(C)c1nnc[nH]1; 20; 20; <1